**Reaction energies (calculated, isolated molecules, 298.15 K, ±4 kJ/mol)**

reaction: type, reaction enthalpy (kJ/mol), Gibbs energy of reaction (kJ/mol)
- COC(=O)CC(=O)Nc1cccc(Br)c1 + ClCl (chlorine) ⇌ COC(=O)CC(=O)Nc1cc(Cl)cc(Br)c1 + Cl (hydrogen chloride): chlorination of the aromatic ring, -119.8, -117.6
- COC(=O)CC(=O)Nc1cccc(Br)c1 + O (water) ⇌ COC(=O)CC(=O)O + Nc1cccc(Br)c1: hydrolysis of the C(=O)-N bond, 20.0, 11.6
- COC(=O)CC(=O)Nc1cccc(C(=O)O)c1 + O[N+](=O)[O-] (nitric acid) ⇌ COC(=O)CC(=O)Nc1cc(C(=O)O)ccc1[N+](=O)[O-] + O (water): nitration of the aromatic ring with nitric acid, -108.1, -100.3
- COC(=O)CC(=O)Nc1cccc(C(=O)O)c1 + CO (methanol) ⇌ COC(=O)CC(=O)Nc1cccc(C(=O)OC)c1 + O (water): esterification with methanol, -21.3, -15.6
- COC(=O)CC(=O)Nc1cccc(C(=O)OC)c1 + ClCl (chlorine) ⇌ COC(=O)CC(=O)Nc1ccc(Cl)c(C(=O)OC)c1 + Cl (hydrogen chloride): chlorination of the aromatic ring, -99.8, -98.2
- COC(=O)CC(=O)Nc1cccc(C(=O)OC)c1 + O (water) ⇌ CO (methanol) + COC(=O)CC(=O)Nc1cccc(C(=O)O)c1: hydrolysis of the C(=O)-O bond, 21.3, 15.6
- COC(=O)CC(=O)Nc1cccc(C(C)=O)c1 + NO (hydroxylamine) ⇌ COC(=O)CC(=O)Nc1cccc(C(C)=NO)c1 + O (water): oxime formation, -39.3, -33.4
- COC(=O)CC(=O)Nc1cccc(C(C)=O)c1 + ClCl (chlorine) ⇌ COC(=O)C(Cl)C(=O)Nc1cccc(C(C)=O)c1 + Cl (hydrogen chloride): chlorination of a saturated carbon, -92.0, -88.2